Conformers (calculated, gas phase, atoms numbered as in the SMILES, hydrogens last, from a machine-learned potential, ±0.1 kcal/mol)

**CO[C@@H]1C[C@@H]2[C@@H]([C@@H](O)[C@@H]1Cl)[C@@H](F)NC[C@H]2C#N**

{"conformer": "1", "shape": "C1-O2-C3-C4 -78°; C6-C7-O8-H27 179°; O2 on C3 axial; C15 on C5 equatorial; C11 on C6 equatorial; O8 on C7 equatorial; Cl10 on C9 equatorial; C4 on C5 equatorial; C7 on C6 equatorial; F12 on C11 axial; C16 on C15 equatorial", "energy_above_the_lowest_kcal_per_mol": 0.00}
{"conformer": "2", "shape": "C1-O2-C3-C4 -79°; C6-C7-O8-H27 180°; O2 on C3 axial; C15 on C5 equatorial; C11 on C6 equatorial; O8 on C7 equatorial; Cl10 on C9 equatorial; C4 on C5 equatorial; C7 on C6 equatorial; F12 on C11 axial; C16 on C15 equatorial", "energy_above_the_lowest_kcal_per_mol": 4.60}
{"conformer": "3", "shape": "C1-O2-C3-C4 49°; C6-C7-O8-H27 176°; O2 on C3 axial; C15 on C5 equatorial; C11 on C6 equatorial; O8 on C7 equatorial; Cl10 on C9 equatorial; C4 on C5 equatorial; C7 on C6 equatorial; F12 on C11 axial; C16 on C15 equatorial", "energy_above_the_lowest_kcal_per_mol": 6.75}

**CO[C@@H]1C[C@@H]2[C@@H]([C@H](O)[C@@H]1Cl)[C@H](F)NC[C@@H]2C#N**

{"conformer": "1", "shape": "C1-O2-C3-C4 -126°; C6-C7-O8-H27 -93°; hydrogen bond O8-H···O2 1.88 Å", "energy_above_the_lowest_kcal_per_mol": 0.00}
{"conformer": "2", "shape": "C1-O2-C3-C4 -93°; C6-C7-O8-H27 -95°; hydrogen bond O8-H···O2 1.89 Å", "energy_above_the_lowest_kcal_per_mol": 0.19}
{"conformer": "3", "shape": "C1-O2-C3-C4 -103°; C6-C7-O8-H27 -95°; hydrogen bond O8-H···O2 1.88 Å", "energy_above_the_lowest_kcal_per_mol": 0.19}
{"conformer": "4", "shape": "C1-O2-C3-C4 -164°; C6-C7-O8-H27 -168°", "energy_above_the_lowest_kcal_per_mol": 3.78}

**CO[C@@H]1C[C@@H]2[C@H]([C@@H](O)[C@@H]1Cl)[C@H](F)NC[C@@H]2C#N**

{"conformer": "1", "shape": "C1-O2-C3-C4 -88°; C6-C7-O8-H27 179°", "energy_above_the_lowest_kcal_per_mol": 0.00}
{"conformer": "2", "shape": "C1-O2-C3-C4 -67°; C6-C7-O8-H27 58°", "energy_above_the_lowest_kcal_per_mol": 0.19}
{"conformer": "3", "shape": "C1-O2-C3-C4 -164°; C6-C7-O8-H27 -163°", "energy_above_the_lowest_kcal_per_mol": 1.66}

**CO[C@@H]1C[C@@H]2[C@H]([C@H](O)[C@H]1Cl)[C@@H](F)NC[C@@H]2C#N**

{"conformer": "1", "shape": "C1-O2-C3-C4 -93°; C6-C7-O8-H27 -176°; O2 on C3 equatorial; C15 on C5 axial; C11 on C6 equatorial; O8 on C7 equatorial; Cl10 on C9 equatorial; C4 on C5 equatorial; C7 on C6 axial; F12 on C11 axial; C16 on C15 axial", "energy_above_the_lowest_kcal_per_mol": 0.00}
{"conformer": "2", "shape": "C1-O2-C3-C4 -159°; C6-C7-O8-H27 176°", "energy_above_the_lowest_kcal_per_mol": 4.15}
{"conformer": "3", "shape": "C1-O2-C3-C4 -67°; C6-C7-O8-H27 -84°; hydrogen bond O8-H···O2 1.93 Å", "energy_above_the_lowest_kcal_per_mol": 4.82}
{"conformer": "4", "shape": "C1-O2-C3-C4 -151°; C6-C7-O8-H27 -79°; O2 on C3 axial; C15 on C5 equatorial; C11 on C6 axial; O8 on C7 axial; Cl10 on C9 axial; C4 on C5 axial; C7 on C6 equatorial; F12 on C11 equatorial; C16 on C15 equatorial; hydrogen bond O8-H···O2 2.01 Å", "energy_above_the_lowest_kcal_per_mol": 5.34}
{"conformer": "5", "shape": "C1-O2-C3-C4 -86°; C6-C7-O8-H27 180°", "energy_above_the_lowest_kcal_per_mol": 5.71}